# Conformers, computed (gas phase, atoms numbered as in the SMILES, hydrogens last, from a machine-learned potential, ±0.1 kcal/mol)

## CC(=O)[C@H]1SCC[C@@H](S(C)(=O)=O)[C@H]1S(=O)(=O)NC#N

{"conformer": "1", "shape": "C1-C2-C4-S5 77°; C7-C8-S9-C10 -86°; C8-C13-S14-O15 -29°; C13-S14-N17-C18 86°; C2 on C4 axial; S9 on C8 axial; S14 on C13 equatorial; hydrogen bond N17-H···O11 1.79 Å", "energy_above_the_lowest_kcal_per_mol": 0.00}
{"conformer": "2", "shape": "C1-C2-C4-S5 14°; C7-C8-S9-C10 27°; C8-C13-S14-O15 8°; C13-S14-N17-C18 -86°; C2 on C4 equatorial; S9 on C8 equatorial; S14 on C13 axial; hydrogen bond N17-H···O12 1.96 Å", "energy_above_the_lowest_kcal_per_mol": 0.47}
{"conformer": "3", "shape": "C1-C2-C4-S5 6°; C7-C8-S9-C10 -170°; C8-C13-S14-O15 164°; C13-S14-N17-C18 -59°; C2 on C4 equatorial; S9 on C8 equatorial; S14 on C13 axial; hydrogen bond N17-H···O11 1.92 Å", "energy_above_the_lowest_kcal_per_mol": 1.03}
{"conformer": "4", "shape": "C1-C2-C4-S5 3°; C7-C8-S9-C10 -63°; C8-C13-S14-O15 165°; C13-S14-N17-C18 -68°; C2 on C4 equatorial; S9 on C8 equatorial; S14 on C13 axial; hydrogen bond N17-H···O12 2.05 Å", "energy_above_the_lowest_kcal_per_mol": 2.32}

## CC(=O)[C@H]1SCC[C@@H](S(C)(=O)=O)[C@@H]1S(=O)(=O)NC#N

{"conformer": "1", "shape": "C1-C2-C4-S5 51°; C7-C8-S9-C10 59°; C8-C13-S14-O15 -154°; C13-S14-N17-C18 65°; hydrogen bond N17-H···O12 1.94 Å", "energy_above_the_lowest_kcal_per_mol": 0.00}
{"conformer": "2", "shape": "C1-C2-C4-S5 70°; C7-C8-S9-C10 -111°; C8-C13-S14-O15 -136°; C13-S14-N17-C18 71°; hydrogen bond N17-H···O12 1.95 Å", "energy_above_the_lowest_kcal_per_mol": 1.99}
{"conformer": "3", "shape": "C1-C2-C4-S5 15°; C7-C8-S9-C10 -178°; C8-C13-S14-O15 -38°; C13-S14-N17-C18 71°; C2 on C4 axial; S9 on C8 axial; S14 on C13 axial", "energy_above_the_lowest_kcal_per_mol": 2.16}
{"conformer": "4", "shape": "C1-C2-C4-S5 88°; C7-C8-S9-C10 -52°; C8-C13-S14-O15 -41°; C13-S14-N17-C18 72°; hydrogen bond N17-H···O12 1.92 Å", "energy_above_the_lowest_kcal_per_mol": 2.92}